**Effects of one substituent, calculated (gas phase, 298.15 K, ±3 kJ/mol)**

Bond dissociation enthalpy:

substituent,molecule,product,bond dissociation enthalpy (kJ/mol)
mercapto,OC(CS)CC(F)(F)F,O[CH]CS + [CH2]C(F)(F)F,367
carboxy,O=C(O)CC(O)CC(F)(F)F,O=C(O)C[CH]O + [CH2]C(F)(F)F,371
phenyl,OC(Cc1ccccc1)CC(F)(F)F,O[CH]Cc1ccccc1 + [CH2]C(F)(F)F,375
ethyl,CCCC(O)CC(F)(F)F,CCC[CH]O + [CH2]C(F)(F)F,376
methyl,CCC(O)CC(F)(F)F,CC[CH]O + [CH2]C(F)(F)F,377

Imine formation with methylamine with CN:

substituent,molecule,product,reaction enthalpy (kJ/mol)
H,CC(=O)CCCO,CN=C(C)CCCO + O,-3
4-(trifluoromethyl)phenyl,O=C(CCCO)Cc1ccc(C(F)(F)F)cc1,CN=C(CCCO)Cc1ccc(C(F)(F)F)cc1 + O,-2
4-methylphenyl,Cc1ccc(CC(=O)CCCO)cc1,CN=C(CCCO)Cc1ccc(C)cc1 + O,1
acetoxy,CC(=O)OCC(=O)CCCO,CN=C(CCCO)COC(C)=O + O,2
methylsulfonyl,CS(=O)(=O)CC(=O)CCCO,CN=C(CCCO)CS(C)(=O)=O + O,3